Reaction enthalpies from bond strengths, calculated (isolated molecules, 298.15 K, bond dissociation enthalpies in kcal/mol, from a machine-learned potential, ±0.5 kcal/mol)

C#CC(N)C(=O)NC + methane, C -> methylamine, CN + C#CCC(=O)NC: ΔH 4.5 kcal/mol
  broken: N-C in C#CC(N)C(=O)NC 70.9, C-H in methane, C 104.7
  formed: N-C in methylamine, CN 84.2, C-H in C#CCC(=O)NC 86.9

C#CC(N)C(=O)NCF + hydrogen bromide, Br -> C#CC(N)Br + O=CNCF: ΔH 8.6 kcal/mol
  broken: C-C in C#CC(N)C(=O)NCF 69.7, Br-H in hydrogen bromide, Br 87.2
  formed: C-Br in C#CC(N)Br 53.8, C-H in O=CNCF 94.5

C#CC(N)C(=O)NCN + water, O -> C#CC(N)C(=O)O + NCN: ΔH 9.5 kcal/mol
  broken: C-N in C#CC(N)C(=O)NCN 99.4, O-H in water, O 118.6
  formed: C-O in C#CC(N)C(=O)O 108.7, N-H in NCN 99.8

C#CCC(N)C(=O)NC + chlorine, ClCl -> NCl + C#CCC(Cl)C(=O)NC: ΔH 2.3 kcal/mol
  broken: N-C in C#CCC(N)C(=O)NC 84.7, Cl-Cl in chlorine, ClCl 57.8
  formed: N-Cl in NCl 61.3, C-Cl in C#CCC(Cl)C(=O)NC 78.9